**Computed tautomers (isolated molecules, 298.15 K, from a machine-learned potential, ±0.5 kcal/mol)**

tautomer A	tautomer B	ΔH (A to B) (kcal/mol)	ΔG (A to B) (kcal/mol)
CSC1CCN(C=O)C(=O)C1	CSC1C=C(O)N(C=O)CC1	14.0	14.7
CSC1CCN(CO)C(=O)C1	CSC1C=C(O)N(CO)CC1	22.6	22.7
CSC1CCN(Cc2ccccc2)C(=O)C1	CSC1C=C(O)N(Cc2ccccc2)CC1	22.3	22.5
CSC1CCN(O)C(=O)C1	CSC1C=C(O)N(O)CC1	21.0	21.4
CSC1CCN(SC)C(=O)C1	CSC1C=C(O)N(SC)CC1	16.4	16.9
CSC1CCN([N+](=O)[O-])C(=O)C1	CSC1C=C(O)N([N+](=O)[O-])CC1	11.8	11.8
CSC1CCNC(=O)C1	CSC1CCN=C(O)C1	9.3	9.6
CSC1CCNC(=O)C1	CSC1C=C(O)NCC1	19.5	19.8
CSN1CCC(C#N)CC1=O	CSN1CCC(C#N)C=C1O	17.1	17.3